## Calculated isomers of C12H12FNO (isolated molecules, 298.15 K, ±1 kJ/mol)

| isomer | relative enthalpy (kJ/mol) |
| --- | --- |
| C#CC/C(=N\Cc1ccc(F)cc1)OC | 0.0 |
| C#CC/C(=N/Cc1ccc(F)cc1)OC | 15.5 |